Relaxed molecules: calculated positions (Å); atoms in no particular order

18
C5H10O3
C 0.896 -0.146 -0.966
C -0.456 0.061 1.089
H -0.404 2.210 -1.562
O -1.562 -0.652 1.374
O 0.354 0.350 1.937
C -0.394 0.419 -0.369
C 0.981 -1.663 -0.875
H 0.135 -2.134 -1.375
C -0.464 1.937 -0.510
H -1.254 -0.039 -0.860
H -0.767 -0.556 3.070
O -1.602 -0.978 2.775
H -1.394 2.332 -0.106
H 0.946 0.170 -2.010
H 1.893 -2.030 -1.342
H 0.367 2.403 0.017
H 1.742 0.310 -0.449
H 0.985 -1.997 0.162

Bonds of each atom but hydrogen, with their lengths:
C1: C6 1.530, C7 1.522, H14 1.092, H17 1.091
C2: O4 1.346, O5 1.208, C6 1.503
O4: C2 1.346, O12 1.439
O5: C2 1.208
C6: C1 1.530, C2 1.503, C9 1.526, H10 1.091
C7: C1 1.522, H8 1.090, H15 1.088, H18 1.089
C9: H3 1.089, C6 1.526, H13 1.088, H16 1.089
O12: O4 1.439, H11 0.981

Double bond: C2=O5

SMILES: CC[C@H](C)C(=O)OO

Atoms in the order of the SMILES: C7, C1, C6, C9, C2, O5, O4, O12

21
C11H6N4
C 2.113 3.739 1.104
H 2.090 -0.790 0.413
N -0.913 -3.337 -0.160
H -2.127 -0.664 -1.686
C 1.452 2.512 0.766
C -1.587 -1.365 -1.077
C -0.524 -1.114 -0.234
H -0.447 3.454 0.432
C -2.755 -3.537 -1.686
H -1.594 1.337 -0.128
N 2.646 4.731 1.375
H 0.533 -2.504 0.973
N -0.165 -2.321 0.274
C 2.165 1.313 0.773
H 3.216 1.314 1.023
N -3.565 -4.122 -2.268
C -0.541 1.335 0.111
C 0.164 0.128 0.113
C 0.098 2.521 0.431
C 1.522 0.129 0.442
C -1.779 -2.759 -0.994

Bonds of each atom but hydrogen, with their lengths:
C1: C5 1.434, N11 1.158
N3: N13 1.334, C21 1.334
C5: C1 1.434, C14 1.395, C19 1.395
C6: H4 1.074, C7 1.380, C21 1.410
C7: C6 1.380, N13 1.358, C18 1.462
C9: N16 1.156, C21 1.427
N11: C1 1.158
N13: N3 1.334, C7 1.358, H12 1.005
C14: C5 1.395, H15 1.080, C20 1.387
N16: C9 1.156
C17: H10 1.080, C18 1.398, C19 1.385
C18: C7 1.462, C17 1.398, C20 1.397
C19: C5 1.395, H8 1.081, C17 1.385
C20: H2 1.081, C14 1.387, C18 1.397
C21: N3 1.334, C6 1.410, C9 1.427

Triple bonds: C1#N11, C9#N16
Aromatic bonds: N3:N13, N3:C21, C5:C14, C5:C19, C6:C7, C6:C21, C7:N13, C14:C20, C17:C18, C17:C19, C18:C20

SMILES: N#Cc1ccc(-c2cc(C#N)n[nH]2)cc1

Atoms in the order of the SMILES: N11, C1, C5, C19, C17, C18, C7, C6, C21, C9, N16, N3, N13, C20, C14

27
C11H16
H -2.169 2.212 0.658
C 2.868 -1.326 1.019
C -0.618 -0.725 -0.218
C -2.106 1.268 0.108
H 2.277 1.889 -0.041
H -1.051 0.214 1.635
H 0.249 2.343 1.151
H -1.436 -1.432 -0.273
H 2.698 -0.507 1.717
H 3.153 -1.648 -1.091
H -3.627 0.259 1.340
C 0.509 -0.971 -0.887
C -0.852 0.512 0.596
C -3.369 0.493 0.312
H 1.904 0.233 -1.924
C 1.707 -0.070 -0.888
C -4.165 0.069 -0.667
H 3.783 -1.839 1.313
H -3.935 0.278 -1.704
H 0.592 -1.887 -1.463
H -1.981 1.513 -0.949
C 0.339 1.421 0.586
C 2.968 -0.813 -0.410
C 1.466 1.170 -0.081
H -5.064 -0.494 -0.460
H 2.038 -2.025 1.124
H 3.823 -0.139 -0.504

Bonds of each atom but hydrogen, with their lengths:
C2: H9 1.089, H18 1.089, C23 1.522, H26 1.090
C3: H8 1.083, C12 1.333, C13 1.499
C4: H1 1.094, C13 1.543, C14 1.496, H21 1.092
C12: C3 1.333, C16 1.499, H20 1.085
C13: C3 1.499, C4 1.543, H6 1.099, C22 1.498
C14: C4 1.496, H11 1.085, C17 1.331
C16: C12 1.499, H15 1.097, C23 1.540, C24 1.499
C17: C14 1.331, H19 1.083, H25 1.081
C22: H7 1.085, C13 1.498, C24 1.333
C23: C2 1.522, H10 1.093, C16 1.540, H27 1.093
C24: H5 1.085, C16 1.499, C22 1.333

Double bonds: C3=C12, C14=C17, C22=C24

SMILES: C=CC[C@@H]1C=C[C@@H](CC)C=C1

Atoms in the order of the SMILES: C17, C14, C4, C13, C22, C24, C16, C23, C2, C12, C3

20
C6H10O3S
C 0.175 0.130 -1.406
O -0.944 0.484 -1.695
H -0.322 -2.587 0.201
H 0.374 2.200 -2.967
O 0.449 -0.917 -0.608
H -2.219 -1.405 1.381
H -1.514 0.135 0.855
H 3.652 2.023 -2.787
S 2.667 2.742 -3.338
H 2.356 0.346 -1.528
C -0.695 -1.608 -0.089
C -0.830 -0.276 3.300
C 1.349 1.831 -2.672
H -0.060 -0.342 4.064
C -1.281 -0.904 1.107
O -0.359 -0.968 2.168
H -1.754 -0.723 3.681
H -1.447 -1.703 -0.869
C 1.421 0.767 -1.865
H -1.019 0.776 3.069

Bonds of each atom but hydrogen, with their lengths:
C1: O2 1.209, O5 1.345, C19 1.473
O2: C1 1.209
O5: C1 1.345, C11 1.434
S9: H8 1.338, C13 1.735
C11: H3 1.087, O5 1.434, C15 1.506, H18 1.088
C12: H14 1.087, O16 1.408, H17 1.095, H20 1.094
C13: H4 1.083, S9 1.735, C19 1.337
C15: H6 1.098, H7 1.094, C11 1.506, O16 1.407
O16: C12 1.408, C15 1.407
C19: C1 1.473, H10 1.079, C13 1.337

Double bonds: C1=O2, C13=C19

SMILES: COCCOC(=O)/C=C/S

Atoms in the order of the SMILES: C12, O16, C15, C11, O5, C1, O2, C19, C13, S9

19
C7H9NO2
O 0.090 2.232 -0.090
O -1.155 -2.222 -1.600
C -1.222 2.398 -2.084
C 1.837 -1.055 2.938
H 0.814 0.627 1.178
C -0.511 1.659 -0.977
C 1.119 -1.402 1.860
H -1.145 -0.106 -1.818
H 0.936 -2.452 1.678
H -0.718 3.346 -2.243
H -1.249 1.831 -3.012
C -0.134 -0.659 -0.166
H 2.228 -1.800 3.615
H 2.044 -0.016 3.159
C -0.499 -2.019 -0.596
H -0.155 -2.851 0.026
C 0.596 -0.405 0.949
H -2.246 2.600 -1.771
N -0.631 0.297 -1.048

Bonds of each atom but hydrogen, with their lengths:
O1: C6 1.215
O2: C15 1.216
C3: C6 1.509, H10 1.085, H11 1.088, H18 1.090
C4: C7 1.341, H13 1.080, H14 1.082
C6: O1 1.215, C3 1.509, N19 1.369
C7: C4 1.341, H9 1.081, C17 1.448
C12: C15 1.472, C17 1.357, N19 1.392
C15: O2 1.216, C12 1.472, H16 1.094
C17: H5 1.079, C7 1.448, C12 1.357
N19: C6 1.369, H8 1.010, C12 1.392

Double bonds: O1=C6, O2=C15, C4=C7, C12=C17

SMILES: C=C/C=C(\C=O)NC(C)=O

Atoms in the order of the SMILES: C4, C7, C17, C12, C15, O2, N19, C6, C3, O1

20
C6H9N3O2
C -1.828 -2.384 -1.251
H 0.722 -0.710 -1.061
H -1.371 -3.693 0.243
H 2.851 3.580 0.285
C -1.447 -1.121 -0.543
O 2.283 1.051 -0.329
H 3.132 2.637 1.742
H -2.905 -2.511 -1.164
O -1.647 0.590 0.765
C 2.363 2.998 1.062
N 0.378 1.627 0.753
C -0.182 -0.464 -0.540
C -0.394 0.584 0.293
H 1.669 3.630 1.609
N -2.324 -0.519 0.219
H -1.593 -2.289 -2.310
H -0.070 2.273 1.380
N -1.172 -3.586 -0.743
H -0.167 -3.502 -0.827
C 1.703 1.806 0.419

Bonds of each atom but hydrogen, with their lengths:
C1: C5 1.497, H8 1.088, H16 1.089, N18 1.461
C5: C1 1.497, C12 1.425, N15 1.309
O6: C20 1.211
O9: C13 1.339, N15 1.409
C10: H4 1.087, H7 1.088, H14 1.086, C20 1.507
N11: C13 1.377, H17 1.006, C20 1.378
C12: H2 1.072, C5 1.425, C13 1.355
C13: O9 1.339, N11 1.377, C12 1.355
N15: C5 1.309, O9 1.409
N18: C1 1.461, H3 1.012, H19 1.012
C20: O6 1.211, C10 1.507, N11 1.378

Double bond: O6=C20
Aromatic bonds: C5:C12, C5:N15, O9:C13, O9:N15, C12:C13

SMILES: CC(=O)Nc1cc(CN)no1

Atoms in the order of the SMILES: C10, C20, O6, N11, C13, C12, C5, C1, N18, N15, O9

25
C9H11F3O2
H -0.022 -0.491 0.605
H 0.829 3.286 -0.171
C 1.870 0.056 -1.040
H 1.917 -0.706 -0.258
H -3.223 -1.827 1.879
O 2.816 1.674 0.440
C -0.687 -0.816 -0.184
H 2.807 0.025 -1.596
C 2.561 1.606 1.759
C 1.732 1.413 -0.417
H -1.568 -1.111 2.297
H 0.008 2.092 -1.347
H -3.872 -2.159 -0.347
C -2.956 -1.799 -0.810
F 3.709 1.709 2.401
C -0.329 -0.705 -1.470
O 0.849 -0.233 -1.965
C -1.979 -1.353 0.237
H -2.539 -2.603 -1.419
H -0.978 -0.993 -2.283
C 0.804 2.324 -0.658
F 1.984 0.448 2.104
C -2.273 -1.435 1.544
F 1.754 2.578 2.181
H -3.211 -0.979 -1.482

Bonds of each atom but hydrogen, with their lengths:
C3: H4 1.093, H8 1.090, C10 1.500, O17 1.408
O6: C9 1.345, C10 1.406
C7: H1 1.082, C16 1.340, C18 1.461
C9: O6 1.345, F15 1.319, F22 1.339, F24 1.332
C10: C3 1.500, O6 1.406, C21 1.323
C14: H13 1.088, C18 1.500, H19 1.091, H25 1.090
F15: C9 1.319
C16: C7 1.340, O17 1.362, H20 1.079
O17: C3 1.408, C16 1.362
C18: C7 1.461, C14 1.500, C23 1.342
C21: H2 1.079, C10 1.323, H12 1.078
F22: C9 1.339
C23: H5 1.081, H11 1.081, C18 1.342
F24: C9 1.332

Double bonds: C7=C16, C10=C21, C18=C23

SMILES: C=C(C)/C=C/OCC(=C)OC(F)(F)F

Atoms in the order of the SMILES: C23, C18, C14, C7, C16, O17, C3, C10, C21, O6, C9, F24, F15, F22

17
C5H10O2
H -0.678 -3.002 0.195
C -0.304 0.776 0.865
O -0.280 0.354 -1.453
H 1.924 1.536 -0.562
H 0.066 0.521 1.851
H 0.235 -0.026 -2.169
H 2.349 -0.099 -1.127
H 2.363 0.266 0.600
H -1.732 2.145 1.566
O 0.429 -1.336 -0.024
H -1.486 -1.721 -0.736
H -1.653 1.913 -0.273
C 1.857 0.474 -0.340
C -1.283 1.661 0.710
C 0.400 0.059 -0.256
H -1.350 -1.585 1.028
C -0.850 -1.933 0.124

Bonds of each atom but hydrogen, with their lengths:
C2: H5 1.084, C14 1.329, C15 1.505
O3: H6 0.960, C15 1.408
O10: C15 1.414, C17 1.419
C13: H4 1.087, H7 1.091, H8 1.088, C15 1.517
C14: C2 1.329, H9 1.081, H12 1.080
C15: C2 1.505, O3 1.408, O10 1.414, C13 1.517
C17: H1 1.085, O10 1.419, H11 1.090, H16 1.090

Double bond: C2=C14

SMILES: C=C[C@](C)(O)OC

Atoms in the order of the SMILES: C14, C2, C15, C13, O3, O10, C17